Reaction enthalpies from bond strengths (computed, gas phase, 298.15 K, bond dissociation enthalpies in kcal/mol, ±0.6 kcal/mol):

C=Cc1ncccc1Cl + BrBr → Clc1cccnc1Br + C=CBr; broken C-C in C=Cc1ncccc1Cl 113.1, Br-Br in BrBr 46.0; formed C-Br in Clc1cccnc1Br 76.7, C-Br in C=CBr 79.8; ΔH 159.1 - 156.5 = 2.6 kcal/mol

CC(=O)Nc1cccnc1-c1ccccc1 + O → CC(=O)O + Nc1cccnc1-c1ccccc1; broken C-N in CC(=O)Nc1cccnc1-c1ccccc1 83.3, O-H in O 118.6; formed C-O in CC(=O)O 109.3, N-H in Nc1cccnc1-c1ccccc1 91.2; ΔH 201.9 - 200.5 = 1.4 kcal/mol

CC(=O)Nc1cccnc1C(=O)O + [H][H] → Nc1cccnc1C(=O)O + CC=O; broken N-C in CC(=O)Nc1cccnc1C(=O)O 90.0, H-H in [H][H] 104.1; formed N-H in Nc1cccnc1C(=O)O 97.5, C-H in CC=O 89.1; ΔH 194.1 - 186.6 = 7.5 kcal/mol